Conformers (calculated, gas phase, atoms numbered as in the SMILES, hydrogens last, ±0.4 kJ/mol)

**COc1ccc(N(C)C)o1**

conformer: shape | relative energy (kJ/mol)
- 1: C1-O2-C3-C4 0°; C5-C6-N7-C8 3° | 0.00
- 2: C1-O2-C3-C4 -120°; C5-C6-N7-C8 4° | 5.45

**C=CC(=C)[C@H]1CN[C@H](NO)O1**

- 1: C1-C2-C3-C4 180°; C2-C3-C5-C6 74°; N7-C8-N9-O10 170°; C8-N9-O10-H23 104° | 0.00
- 2: C1-C2-C3-C4 -178°; C2-C3-C5-C6 75°; N7-C8-N9-O10 -64°; C8-N9-O10-H23 134° | 6.41
- 3: C1-C2-C3-C4 -44°; C2-C3-C5-C6 -62°; N7-C8-N9-O10 80°; C8-N9-O10-H23 -100° | 10.08
- 4: C1-C2-C3-C4 175°; C2-C3-C5-C6 -64°; N7-C8-N9-O10 -71°; C8-N9-O10-H23 -51°; hydrogen bond O10-H···O11 2.16 Å | 11.10
- 5: C1-C2-C3-C4 177°; C2-C3-C5-C6 -179°; N7-C8-N9-O10 -66°; C8-N9-O10-H23 134° | 11.80